# Conformers of O=C(OC1CC1)c1cc(C(=O)O[C@H]2N[C@@H]3CS[C@@H]3CO2)ncn1, calculated (gas phase, atoms numbered as in the SMILES, hydrogens last, from a machine-learned potential, ±0.4 kJ/mol)

conformer	shape	ΔE (kJ/mol)
1	O1-C2-O3-C4 -1°; C2-O3-C4-C5 -91°; O1-C2-C7-C8 0°; C8-C9-C10-O11 14°; C9-C10-O12-C13 -180°	0.00
2	O1-C2-O3-C4 2°; C2-O3-C4-C5 164°; O1-C2-C7-C8 6°; C8-C9-C10-O11 172°; C9-C10-O12-C13 177°	3.51
3	O1-C2-O3-C4 2°; C2-O3-C4-C5 163°; O1-C2-C7-C8 3°; C8-C9-C10-O11 -2°; C9-C10-O12-C13 177°	6.93
4	O1-C2-O3-C4 -1°; C2-O3-C4-C5 -139°; O1-C2-C7-C8 -3°; C8-C9-C10-O11 -1°; C9-C10-O12-C13 176°	9.54
5	O1-C2-O3-C4 2°; C2-O3-C4-C5 163°; O1-C2-C7-C8 -166°; C8-C9-C10-O11 2°; C9-C10-O12-C13 177°	10.73